Reaction enthalpies from bond strengths (calculated, isolated molecules, 298.15 K, bond dissociation enthalpies in kcal/mol, ±0.5 kcal/mol)

O=C1C=CCC(c2ccc(F)cc2)C1 + C (methane) → Cc1ccc(F)cc1 + O=C1C=CCCC1: ΔH 4.1 kcal/mol
  broken: C-C in O=C1C=CCC(c2ccc(F)cc2)C1 101.8, C-H in C (methane) 104.7
  formed: C-C in Cc1ccc(F)cc1 103.8, C-H in O=C1C=CCCC1 98.6

CCC1CC1=O + CCl (chloromethane) → CCCC1CC1=O + Cl (hydrogen chloride): ΔH -7.5 kcal/mol
  broken: C-H in CCC1CC1=O 101.8, C-Cl in CCl (chloromethane) 83.6
  formed: C-C in CCCC1CC1=O 89.9, H-Cl in Cl (hydrogen chloride) 103.0

O=C(OCCF)OCc1ccc(Cl)cc1 + C (methane) → COCc1ccc(Cl)cc1 + O=COCCF: ΔH 24.2 kcal/mol
  broken: O-C in O=C(OCCF)OCc1ccc(Cl)cc1 103.0, C-H in C (methane) 104.7
  formed: O-C in COCc1ccc(Cl)cc1 83.8, C-H in O=COCCF 99.7

C=CC(Cl)CCOC + F (hydrogen fluoride) → CF (fluoromethane) + C=CC(Cl)CCO: ΔH 5.4 kcal/mol
  broken: C-O in C=CC(Cl)CCOC 84.2, F-H in F (hydrogen fluoride) 136.3
  formed: C-F in CF (fluoromethane) 110.3, O-H in C=CC(Cl)CCO 104.8